Interaction energies (calculated, gas phase, molecules kept rigid in the shapes that they have in contact, zero with the same shapes far apart, ±0.1 kcal/mol)

COCS and Br (hydrogen bromide), O···Br:

distance (Å),interaction energy (kcal/mol)
2.86,-2.6
3.06,-5.6
3.26,-6.3
3.46,-5.9
3.66,-5.1
3.96,-3.9
4.26,-2.8
4.76,-1.6
5.26,-0.9
6.26,-0.3
7.26,-0.1
9.26,0.0

[SiH3]OCCCl and Cc1ccccc1 (toluene), Si···C:

distance (Å),interaction energy (kcal/mol)
3.47,-2.7
3.67,-4.6
3.87,-5.0
4.07,-4.7
4.27,-4.2
4.57,-3.3
4.87,-2.5
5.37,-1.5
5.87,-0.9
6.87,-0.4
7.87,-0.2
9.87,0.0

c1cnc[nH]1 and NO (hydroxylamine), N···H:

distance (Å),interaction energy (kcal/mol)
1.48,-2.5
1.68,-8.3
1.88,-9.5
2.08,-8.9
2.28,-7.6
2.58,-5.6
2.88,-4.0
3.38,-2.3
3.88,-1.3
4.88,-0.5
5.88,-0.2
7.88,-0.1